# Bond dissociation enthalpy by substituent (calculated, gas phase, 298.15 K, ±2 kJ/mol)

substituent: molecule, product, bond dissociation enthalpy (kJ/mol)
tert-butyl: C=CNC(C=C)C(C)(C)C, C=[C]NC(C=C)C(C)(C)C + [H], 444
phenyl: C=CNC(C=C)c1ccccc1, C=[C]NC(C=C)c1ccccc1 + [H], 449
ethynyl: C#CC(C=C)NC=C, C#CC(C=C)N[C]=C + [H], 449
acetyl: C=CNC(C=C)C(C)=O, C=[C]NC(C=C)C(C)=O + [H], 451
carbamoyl: C=CNC(C=C)C(N)=O, C=[C]NC(C=C)C(N)=O + [H], 454